Calculated forces (±0.009 eV/Å), one bond to hydrogen stretched or pressed. Atoms in the order of the SMILES, hydrogens last

| molecule | bond | relaxed length (Å) | length (Å) | force on H, away from its neighbour (eV/Å) | energy above the relaxed shape (eV) |
| --- | --- | --- | --- | --- | --- |
| C[C@@H]1CC[C@H]1C | C1–H8 | 1.090 | 0.959 | 6.451 | 0.375 |